## Electron affinities of radicals, computed (gas phase, 298.15 K, ±1.9 kJ/mol)

radical	anion	electron affinity (kJ/mol)
Cn1cnc(C[O])c1	Cn1cnc(C[O-])c1	177